## Electron affinities of radicals, calculated (gas phase, 298.15 K, machine-learned potential, ±0.5 kcal/mol)

{"radical": "[CH2]C(=O)NC1OCOO1", "anion": "[CH2-]C(=O)NC1OCOO1", "electron_affinity_kcal_per_mol": 45.6}
{"radical": "[CH2]C(=O)OC1OCOO1", "anion": "[CH2-]C(=O)OC1OCOO1", "electron_affinity_kcal_per_mol": 51.1}
{"radical": "CC(=O)[N]C1OCOO1", "anion": "CC(=O)[N-]C1OCOO1", "electron_affinity_kcal_per_mol": 76.6}